Bonds broken and formed, calculated (isolated molecules, 298.15 K, bond dissociation enthalpies in kcal/mol, ±0.5 kcal/mol):

C=CC1CCC(OC)CC1 + Br (hydrogen bromide) -> C=CC1CCC(Br)CC1 + CO (methanol); broken C-O in C=CC1CCC(OC)CC1 86.6, Br-H in Br (hydrogen bromide) 87.2; formed C-Br in C=CC1CCC(Br)CC1 72.3, O-H in CO (methanol) 104.7; ΔH 173.8 - 177.0 = -3.2 kcal/mol

C=CCC(N)C#N + CCl (chloromethane) -> CN (methylamine) + C=CCC(Cl)C#N; broken N-C in C=CCC(N)C#N 79.2, C-Cl in CCl (chloromethane) 83.6; formed N-C in CN (methylamine) 84.2, C-Cl in C=CCC(Cl)C#N 72.2; ΔH 162.8 - 156.4 = 6.4 kcal/mol

NC(=O)c1cccc(F)c1 + ClCl (chlorine) -> Cl (hydrogen chloride) + NC(=O)c1ccc(Cl)c(F)c1; broken H-C in NC(=O)c1cccc(F)c1 115.5, Cl-Cl in ClCl (chlorine) 57.8; formed H-Cl in Cl (hydrogen chloride) 103.0, C-Cl in NC(=O)c1ccc(Cl)c(F)c1 96.8; ΔH 173.3 - 199.8 = -26.5 kcal/mol

O=C(O)CC(O)S + ClCl (chlorine) -> OC(S)CCl + O=C(O)Cl; broken C-C in O=C(O)CC(O)S 92.6, Cl-Cl in ClCl (chlorine) 57.8; formed C-Cl in OC(S)CCl 83.4, C-Cl in O=C(O)Cl 84.1; ΔH 150.4 - 167.5 = -17.1 kcal/mol